## Conformers (calculated, isolated molecules, atoms numbered as in the SMILES, hydrogens last, ±0.1 kcal/mol)

### N#CC/C=C\C=C/Oc1ccccc1

conformer	shape	relative energy (kcal/mol)
1	C2-C3-C4-C5 -119°; C4-C5-C6-C7 -177°; C6-C7-O8-C9 -156°; C7-O8-C9-C10 -149°	0.00
2	C2-C3-C4-C5 -110°; C4-C5-C6-C7 -177°; C6-C7-O8-C9 -156°; C7-O8-C9-C10 32°	0.04
3	C2-C3-C4-C5 -127°; C4-C5-C6-C7 179°; C6-C7-O8-C9 157°; C7-O8-C9-C10 -32°	0.06
4	C2-C3-C4-C5 80°; C4-C5-C6-C7 178°; C6-C7-O8-C9 156°; C7-O8-C9-C10 -32°	0.21
5	C2-C3-C4-C5 116°; C4-C5-C6-C7 -50°; C6-C7-O8-C9 -154°; C7-O8-C9-C10 26°	0.56

### N#CC/C=C\C=C\Oc1ccccc1

conformer	shape	relative energy (kcal/mol)
1	C2-C3-C4-C5 -119°; C4-C5-C6-C7 -180°; C6-C7-O8-C9 156°; C7-O8-C9-C10 -31°	0.00
2	C2-C3-C4-C5 -119°; C4-C5-C6-C7 179°; C6-C7-O8-C9 -158°; C7-O8-C9-C10 -150°	0.06
3	C2-C3-C4-C5 -128°; C4-C5-C6-C7 179°; C6-C7-O8-C9 -1°; C7-O8-C9-C10 -92°	0.12
4	C2-C3-C4-C5 -129°; C4-C5-C6-C7 -179°; C6-C7-O8-C9 -1°; C7-O8-C9-C10 -87°	0.15
5	C2-C3-C4-C5 -104°; C4-C5-C6-C7 -180°; C6-C7-O8-C9 2°; C7-O8-C9-C10 -98°	0.16

### N#CC/C=C/C=C/[SiH3]

conformer	shape	relative energy (kcal/mol)
1	C2-C3-C4-C5 -1°; C4-C5-C6-C7 180°	0.00
2	C2-C3-C4-C5 -122°; C4-C5-C6-C7 -180°	0.82
3	C2-C3-C4-C5 1°; C4-C5-C6-C7 34°	2.97
4	C2-C3-C4-C5 -124°; C4-C5-C6-C7 -33°	3.72
5	C2-C3-C4-C5 124°; C4-C5-C6-C7 -32°	3.75